## Calculated conformers (gas phase, atoms numbered as in the SMILES, hydrogens last, machine-learned potential, ±0.4 kJ/mol)

### O=C(c1cccnn1)[C@H]1CSC[C@H]2[C@H]3NCC[C@H]3N[C@H]21

conformer: shape, ΔE (kJ/mol)
1: O1-C2-C3-C4 7°; O1-C2-C9-C10 -110°; C2 on C9 equatorial; C14 on C13 equatorial; N19 on C20 axial; hydrogen bond N19-H···O1 2.23 Å, 0.0
2: O1-C2-C3-C4 -1°; O1-C2-C9-C10 -22°; C2 on C9 equatorial; C14 on C13 equatorial; N19 on C20 axial, 2.7
3: O1-C2-C3-C4 -13°; O1-C2-C9-C10 -13°, 11.5
4: O1-C2-C3-C4 -14°; O1-C2-C9-C10 -13°, 11.6
5: O1-C2-C3-C4 -7°; O1-C2-C9-C10 -17°; hydrogen bond N19-H···N8 2.09 Å, 13.5

### O=C(c1cccnn1)[C@H]1CSC[C@H]2[C@@H]3NCC[C@H]3N[C@H]21

1: O1-C2-C3-C4 -9°; O1-C2-C9-C10 -10°, 0.0
2: O1-C2-C3-C4 13°; O1-C2-C9-C10 -115°, 1.4
3: O1-C2-C3-C4 -12°; O1-C2-C9-C10 -15°, 1.5
4: O1-C2-C3-C4 -10°; O1-C2-C9-C10 -16°, 1.5
5: O1-C2-C3-C4 -13°; O1-C2-C9-C10 -40°, 8.4

### O=C(c1cccnn1)[C@H]1CSC[C@H]2[C@@H]3NCC[C@H]3N[C@@H]21

1: O1-C2-C3-C4 5°; O1-C2-C9-C10 -32°; C2 on C9 equatorial; C14 on C13 equatorial; N19 on C20 equatorial; hydrogen bond N19-H···N8 2.22 Å, 0.0
2: O1-C2-C3-C4 -7°; O1-C2-C9-C10 -94°; C2 on C9 equatorial; C14 on C13 equatorial; N19 on C20 equatorial, 0.1

### OC/C=C/[C@H](O)OC(F)(F)F

1: H12-O1-C2-C3 57°; O1-C2-C3-C4 -120°; C3-C4-C5-O6 -6°; C4-C5-O6-H18 172°; C4-C5-O7-C8 -150°, 0.0
2: H12-O1-C2-C3 -69°; O1-C2-C3-C4 -4°; C3-C4-C5-O6 125°; C4-C5-O6-H18 -47°; C4-C5-O7-C8 -147°, 0.1
3: H12-O1-C2-C3 -58°; O1-C2-C3-C4 123°; C3-C4-C5-O6 -7°; C4-C5-O6-H18 171°; C4-C5-O7-C8 -149°, 0.6
4: H12-O1-C2-C3 -66°; O1-C2-C3-C4 -4°; C3-C4-C5-O6 -14°; C4-C5-O6-H18 -53°; C4-C5-O7-C8 -147°, 0.7
5: H12-O1-C2-C3 59°; O1-C2-C3-C4 -121°; C3-C4-C5-O6 -123°; C4-C5-O6-H18 175°; C4-C5-O7-C8 -151°, 0.7

18
OC/C=C/[C@H](O)OC(F)(F)F conformer 1, 0.0 kJ/mol
O -3.5839 0.8540 -0.6449
C -2.5126 0.4109 -1.4653
C -1.4624 -0.2904 -0.6652
C -0.2019 0.1309 -0.6085
C 0.8644 -0.5358 0.1937
O 0.3305 -1.5473 0.9654
O 1.4357 0.5057 1.0315
C 2.7254 0.3413 1.3374
F 3.5307 0.4951 0.2799
F 2.9855 -0.8887 1.8243
F 3.0676 1.2269 2.2502
H -3.2144 1.4162 0.0391
H -2.0698 1.2422 -2.0212
H -2.9638 -0.2719 -2.1833
H -1.7710 -1.1551 -0.0921
H 0.1223 1.0028 -1.1633
H 1.6679 -0.9017 -0.4505
H 1.0498 -2.0352 1.3727

18
OC/C=C/[C@H](O)OC(F)(F)F conformer 2, 0.1 kJ/mol
O 2.7067 -0.6645 -1.9272
C 2.3604 0.5341 -1.2667
C 1.0646 0.4760 -0.5177
C 0.2480 -0.5742 -0.5237
C -1.0579 -0.6494 0.2022
O -2.1064 -0.9825 -0.6446
O -1.2911 0.6239 0.8284
C -1.9543 0.5910 1.9935
F -3.1498 0.0132 1.9020
F -1.2770 -0.0752 2.9388
F -2.1187 1.8359 2.4072
H 2.9143 -1.3235 -1.2618
H 3.1528 0.8501 -0.5809
H 2.2957 1.2975 -2.0425
H 0.8066 1.3554 0.0593
H 0.4873 -1.4541 -1.1070
H -1.0433 -1.4178 0.9734
H -2.0379 -0.4358 -1.4326

18
OC/C=C/[C@H](O)OC(F)(F)F conformer 3, 0.6 kJ/mol
O -0.9292 3.6649 -0.8769
C 0.0461 2.9110 -0.1706
C -0.4312 1.5272 0.1299
C 0.2254 0.4368 -0.2573
C -0.2319 -0.9541 0.0276
O -1.3251 -0.9431 0.8688
O 0.8952 -1.6223 0.6549
C 0.9809 -2.9322 0.4117
F 1.2741 -3.2022 -0.8661
F 1.9241 -3.4506 1.1707
F -0.1728 -3.5796 0.6703
H -1.1311 3.1959 -1.6888
H 0.2161 3.4579 0.7554
H 0.9915 2.8744 -0.7186
H -1.3590 1.4332 0.6788
H 1.1535 0.5074 -0.8108
H -0.4436 -1.4926 -0.8996
H -1.6831 -1.8321 0.9207

18
OC/C=C/[C@H](O)OC(F)(F)F conformer 4, 0.7 kJ/mol
O 2.4984 1.9801 0.7876
C 1.4517 1.8498 1.7239
C 0.3121 0.9957 1.2600
C 0.2230 0.4642 0.0441
C -0.9347 -0.3735 -0.4018
O -1.7555 -0.8172 0.6163
O -0.3459 -1.4891 -1.1090
C -1.0652 -1.9804 -2.1303
F -1.2003 -1.0892 -3.1214
F -2.2958 -2.3481 -1.7787
F -0.4318 -3.0361 -2.6100
H 2.9117 1.1217 0.6758
H 1.0887 2.8609 1.9109
H 1.8222 1.4668 2.6803
H -0.4829 0.8326 1.9795
H 0.9839 0.6520 -0.7010
H -1.5754 0.1718 -1.0934
H -1.2042 -1.2620 1.2671

### OC/C=C\[C@H](O)OC(F)(F)F

1: H12-O1-C2-C3 65°; O1-C2-C3-C4 -1°; C3-C4-C5-O6 57°; C4-C5-O6-H18 -55°; C4-C5-O7-C8 -145°; hydrogen bond O1-H···O7 2.12 Å; hydrogen bond O6-H···O1 1.88 Å, 0.0
2: H12-O1-C2-C3 62°; O1-C2-C3-C4 -6°; C3-C4-C5-O6 -63°; C4-C5-O6-H18 -47°; C4-C5-O7-C8 -153°; hydrogen bond O1-H···O6 2.04 Å, 5.5
3: H12-O1-C2-C3 -63°; O1-C2-C3-C4 -66°; C3-C4-C5-O6 63°; C4-C5-O6-H18 -46°; C4-C5-O7-C8 -147°; hydrogen bond O6-H···O1 1.84 Å, 7.1
4: H12-O1-C2-C3 -61°; O1-C2-C3-C4 91°; C3-C4-C5-O6 -59°; C4-C5-O6-H18 174°; C4-C5-O7-C8 -153°; hydrogen bond O1-H···O6 2.21 Å, 7.3

18
OC/C=C\[C@H](O)OC(F)(F)F conformer 1, 0.0 kJ/mol
O -0.8052 0.7797 -1.6680
C 0.4785 1.3669 -1.7765
C 1.5302 0.7974 -0.8757
C 1.4423 -0.1717 0.0379
C 0.2370 -0.9958 0.4150
O -0.3539 -1.6956 -0.6067
O -0.7192 -0.0631 1.0253
C -1.4651 -0.5603 2.0248
F -0.7231 -0.8653 3.0966
F -2.3432 0.3640 2.3815
F -2.1261 -1.6648 1.6898
H -1.1469 0.9606 -0.7858
H 0.4214 2.4465 -1.6095
H 0.7862 1.2257 -2.8128
H 2.4999 1.2669 -1.0016
H 2.3389 -0.4193 0.5898
H 0.5118 -1.7203 1.1770
H -0.5637 -1.0515 -1.3011

18
OC/C=C\[C@H](O)OC(F)(F)F conformer 2, 5.5 kJ/mol
O -1.9410 -0.9066 -1.0151
C -2.5407 -0.3469 0.1284
C -1.6413 0.4586 1.0172
C -0.3201 0.6326 0.9437
C 0.5943 -0.0077 -0.0610
O 0.6306 -1.4044 0.0435
O 1.8891 0.5484 0.2085
C 2.7392 0.6078 -0.8318
F 3.8689 1.1412 -0.4014
F 3.0081 -0.5844 -1.3582
F 2.2657 1.3706 -1.8229
H -1.2532 -1.5173 -0.7300
H -3.0333 -1.1131 0.7391
H -3.3320 0.3092 -0.2359
H -2.1610 0.9631 1.8248
H 0.1729 1.2692 1.6656
H 0.3144 0.2070 -1.0876
H 0.7395 -1.6273 0.9732

18
OC/C=C\[C@H](O)OC(F)(F)F conformer 3, 7.1 kJ/mol
O 1.0889 2.1834 -0.1019
C 1.6359 1.0432 0.5804
C 1.7934 -0.1399 -0.3365
C 0.7789 -0.7934 -0.9088
C -0.6830 -0.4732 -0.7160
O -1.0573 0.7688 -1.1681
O -0.9390 -0.6085 0.7116
C -2.1590 -1.0502 1.0435
F -2.2630 -1.0271 2.3624
F -3.1457 -0.3199 0.5282
F -2.3650 -2.3115 0.6345
H 1.7077 2.4472 -0.7872
H 0.9280 0.8248 1.3743
H 2.5910 1.3076 1.0317
H 2.8015 -0.4596 -0.5688
H 0.9924 -1.6092 -1.5861
H -1.3031 -1.2011 -1.2328
H -0.4026 1.4186 -0.8603

18
OC/C=C\[C@H](O)OC(F)(F)F conformer 4, 7.3 kJ/mol
O -2.9185 -0.1218 -0.8596
C -2.1029 1.0205 -0.6593
C -1.5536 1.0645 0.7385
C -0.3909 0.5216 1.1004
C 0.5114 -0.1841 0.1361
O -0.1800 -1.2506 -0.4396
O 1.6313 -0.6601 0.9057
C 2.7752 -0.7953 0.2256
F 3.2762 0.3761 -0.1762
F 3.6621 -1.3862 0.9972
F 2.6229 -1.5365 -0.8894
H -2.3468 -0.8818 -0.7140
H -2.7400 1.8824 -0.8415
H -1.2903 1.0476 -1.3909
H -2.1732 1.5158 1.5021
H -0.0526 0.5414 2.1263
H 0.9000 0.4850 -0.6347
H 0.3697 -1.6389 -1.1267

### CC[C@H]1[C@H](CCO)CCC[C@@H]2CCC[C@H](NC(C)=O)C[C@H]21

1: C1-C2-C3-C4 169°; C3-C4-C5-C6 159°; C4-C5-C6-O7 -62°; C5-C6-O7-H33 -61°; C14-C15-N16-C17 160°, 0.0
2: C1-C2-C3-C4 166°; C3-C4-C5-C6 149°; C4-C5-C6-O7 177°; C5-C6-O7-H33 -60°; C14-C15-N16-C17 162°, 0.9
3: C1-C2-C3-C4 74°; C3-C4-C5-C6 178°; C4-C5-C6-O7 -60°; C5-C6-O7-H33 63°; C14-C15-N16-C17 83°, 3.2
4: C1-C2-C3-C4 176°; C3-C4-C5-C6 165°; C4-C5-C6-O7 -63°; C5-C6-O7-H33 179°; C14-C15-N16-C17 -59°, 5.4
5: C1-C2-C3-C4 174°; C3-C4-C5-C6 171°; C4-C5-C6-O7 85°; C5-C6-O7-H33 177°; C14-C15-N16-C17 159°, 5.8